Geometry (computed, isolated molecules, Å, at the energy minimum):

C=C[C@H]1[C@H](Cl)CNC[C@H]1S(N)(=O)=O, C7H13ClN2O2S

26
C=C[C@H]1[C@H](Cl)CNC[C@H]1S(N)(=O)=O
C 0.9404 -0.3696 0.1542
S 1.6552 0.5389 1.5045
H -2.2009 -0.0139 2.4332
H 1.5004 -1.3078 0.2073
H 0.7239 1.2622 -1.2434
C -0.6971 -0.8516 -2.1566
C 1.2073 0.2850 -1.2057
N 0.7070 -0.5196 -2.3120
H 1.8354 2.7313 1.3665
H -2.8426 1.5594 1.7006
H -2.1089 -1.6852 -0.7384
N 1.0747 2.0682 1.3161
H 2.2761 0.4424 -1.3338
H 0.3281 2.2686 1.9662
C -1.4253 0.5120 0.5466
H 1.2456 -1.3739 -2.3864
C -0.5448 -0.6956 0.3761
Cl -0.2910 -3.1531 -0.7843
H -1.0046 -1.4973 -2.9764
H -0.6322 -1.3062 1.2743
C -1.0381 -1.5158 -0.8258
H -1.4341 1.2507 -0.2464
O 3.0616 0.6226 1.2618
C -2.1988 0.6954 1.6162
O 1.1407 -0.0186 2.7156
H -1.2781 0.0716 -2.2301

Rotational constants (GHz): 0.926, 0.479, 0.434

C#CCCOS(=O)(=O)OC, C5H8O4S

18
C#CCCOS(=O)(=O)OC
O 0.0139 2.9697 0.0862
H 1.5256 0.3656 1.0044
C -1.1733 -0.4011 -0.8775
C 2.0891 1.0389 0.3625
O 1.3956 1.2085 -0.8943
H 1.0073 -2.5958 2.4240
O -0.8666 0.7735 -0.0930
H -0.2754 -0.7311 -1.3976
C -1.6665 -1.4563 0.0904
H 2.2214 2.0054 0.8384
H 3.0446 0.6028 0.0974
O -0.4442 2.0103 -2.1554
S -0.0169 1.8818 -0.8145
C 0.2495 -2.2653 1.7579
H -1.9398 -0.1381 -1.6021
H -2.0274 -2.3060 -0.4905
C -0.6237 -1.9015 1.0121
H -2.5132 -1.0613 0.6516

Rotational constants (GHz): 1.950, 0.842, 0.684